Enthalpies of homolysis (computed, gas phase, 298.15 K, ±0.4 kcal/mol)

NC=CCN

bond,radicals formed,enthalpy of homolysis (kcal/mol)
C-H,NC=[C]CN + hydrogen atom ([H]),112.0
C-H,N[C]=CCN + hydrogen atom ([H]),108.1
C-N,amino radical ([NH2]) + [CH]=CCN,103.6
N-H,[NH]CC=CN + hydrogen atom ([H]),100.4
C-C,[CH]=CN + [CH2]N,96.2
N-H,[NH]C=CCN + hydrogen atom ([H]),88.7
C-H,N[CH]C=CN + hydrogen atom ([H]),80.2
C-N,[CH2]C=CN + amino radical ([NH2]),69.6

NC=CN

bond,radicals formed,enthalpy of homolysis (kcal/mol)
C-H,N[C]=CN + hydrogen atom ([H]),106.7
C-N,amino radical ([NH2]) + [CH]=CN,101.3
N-H,[NH]C=CN + hydrogen atom ([H]),76.7

NC=CO

bond,radicals formed,enthalpy of homolysis (kcal/mol)
C-H,NC=[C]O + hydrogen atom ([H]),111.7
C-O,[CH]=CN + hydroxyl radical ([OH]),109.4
C-H,N[C]=CO + hydrogen atom ([H]),107.1
C-N,amino radical ([NH2]) + [CH]=CO,102.1
N-H,[NH]C=CO + hydrogen atom ([H]),78.2
O-H,NC=C[O] + hydrogen atom ([H]),70.1